Electron affinities of radicals, calculated (isolated molecules, 298.15 K, ±1.9 kJ/mol):

radical: anion, electron affinity (kJ/mol)
- [CH2]C(=O)NCC(=N)N: [CH2-]C(=O)NCC(=N)N, 192.8
- CC(=O)[N]CC(=N)N: CC(=O)[N-]CC(=N)N, 309.8
- CC(=O)NCC([NH])=N: CC(=O)NCC(=N)[NH-], 257.0